## Conformers (computed, isolated molecules, atoms numbered as in the SMILES, hydrogens last, ±0.4 kJ/mol)

### C#Cc1cc(C(=O)O)on1

conformer	shape	ΔE (kJ/mol)
1	C4-C5-C6-O7 0°; C5-C6-O8-H13 180°	0.0
2	C4-C5-C6-O7 179°; C5-C6-O8-H13 180°	1.4
3	C4-C5-C6-O7 0°; C5-C6-O8-H13 0°	7.7
4	C4-C5-C6-O7 -180°; C5-C6-O8-H13 0°	27.1

13
C#Cc1cc(C(=O)O)on1 conformer 1, 0.0 kJ/mol
C -2.81 0.04 2.60
C -1.89 -0.15 1.84
C -0.81 -0.33 0.93
C -0.32 0.60 -0.03
C 0.70 -0.08 -0.61
C 1.61 0.34 -1.69
O 1.54 1.42 -2.22
O 2.50 -0.61 -2.00
O 0.83 -1.30 -0.07
N -0.13 -1.46 0.91
H -3.62 0.19 3.27
H -0.67 1.59 -0.24
H 3.05 -0.24 -2.71

13
C#Cc1cc(C(=O)O)on1 conformer 2, 1.4 kJ/mol
C -2.44 -0.28 -2.87
C -1.67 0.05 -2.00
C -0.75 0.39 -0.97
C -0.11 -0.48 -0.05
C 0.64 0.37 0.70
C 1.56 0.15 1.83
O 2.17 1.01 2.40
O 1.61 -1.16 2.15
O 0.48 1.63 0.29
N -0.40 1.65 -0.77
H -3.12 -0.55 -3.64
H -0.20 -1.54 0.04
H 2.23 -1.23 2.89

13
C#Cc1cc(C(=O)O)on1 conformer 3, 7.7 kJ/mol
C 3.25 -0.28 1.81
C 2.15 -0.30 1.33
C 0.86 -0.28 0.73
C 0.43 0.49 -0.39
C -0.86 0.12 -0.53
C -1.90 0.54 -1.51
O -1.68 1.34 -2.36
O -3.10 -0.05 -1.35
O -1.20 -0.79 0.40
N -0.11 -1.04 1.20
H 4.23 -0.28 2.24
H 0.99 1.19 -0.97
H -3.07 -0.67 -0.61

13
C#Cc1cc(C(=O)O)on1 conformer 4, 27.1 kJ/mol
C 3.51 0.01 -1.02
C 2.36 0.25 -0.76
C 1.00 0.49 -0.44
C 0.07 -0.43 0.12
C -1.07 0.30 0.22
C -2.45 0.01 0.70
O -3.32 0.82 0.71
O -2.64 -1.25 1.15
O -0.86 1.55 -0.23
N 0.45 1.66 -0.64
H 4.53 -0.19 -1.26
H 0.25 -1.46 0.38
H -1.83 -1.76 1.08

### Nc1ccc(COC(=O)CS)cc1

conformer	shape	ΔE (kJ/mol)
1	H14-N1-C2-C3 -157°; C4-C5-C6-O7 85°; C5-C6-O7-C8 85°; C6-O7-C8-O9 6°; O7-C8-C10-S11 80°	0.0
2	H14-N1-C2-C3 26°; C4-C5-C6-O7 -100°; C5-C6-O7-C8 83°; C6-O7-C8-O9 4°; O7-C8-C10-S11 -145°	0.4
3	H14-N1-C2-C3 -157°; C4-C5-C6-O7 -84°; C5-C6-O7-C8 -85°; C6-O7-C8-O9 -2°; O7-C8-C10-S11 136°	0.5
4	H14-N1-C2-C3 26°; C4-C5-C6-O7 -93°; C5-C6-O7-C8 87°; C6-O7-C8-O9 1°; O7-C8-C10-S11 144°	0.9
5	H14-N1-C2-C3 157°; C4-C5-C6-O7 87°; C5-C6-O7-C8 87°; C6-O7-C8-O9 2°; O7-C8-C10-S11 125°	1.2

### COP(=O)(CC(=O)CSC)OC

conformer	shape	ΔE (kJ/mol)
1	C1-O2-P3-O4 55°; O2-P3-C5-C6 -175°; P3-C5-C6-O7 -94°; C5-C6-C8-S9 78°; C6-C8-S9-C10 68°	0.0
2	C1-O2-P3-O4 178°; O2-P3-C5-C6 59°; P3-C5-C6-O7 -102°; C5-C6-C8-S9 79°; C6-C8-S9-C10 69°	5.8
3	C1-O2-P3-O4 37°; O2-P3-C5-C6 -168°; P3-C5-C6-O7 102°; C5-C6-C8-S9 -78°; C6-C8-S9-C10 -68°	8.6
4	C1-O2-P3-O4 34°; O2-P3-C5-C6 -177°; P3-C5-C6-O7 134°; C5-C6-C8-S9 95°; C6-C8-S9-C10 71°	11.0
5	C1-O2-P3-O4 -38°; O2-P3-C5-C6 74°; P3-C5-C6-O7 -105°; C5-C6-C8-S9 78°; C6-C8-S9-C10 68°	11.0

### C#Cc1nccc(S(C)(=O)=O)n1

conformer	shape	ΔE (kJ/mol)
1	C6-C7-S8-C9 139°	0.0
2	C6-C7-S8-C9 180°	1.7

18
C#Cc1nccc(S(C)(=O)=O)n1 conformer 1, 0.0 kJ/mol
C -2.39 3.06 -1.23
C -1.59 2.16 -1.23
C -0.64 1.08 -1.22
N 0.09 0.91 -2.33
C 0.97 -0.08 -2.31
C 1.15 -0.90 -1.20
C 0.32 -0.63 -0.13
S 0.39 -1.67 1.33
C 0.26 -0.52 2.65
O 1.70 -2.26 1.34
O -0.77 -2.50 1.32
N -0.57 0.34 -0.11
H -3.09 3.86 -1.23
H 1.56 -0.22 -3.20
H 1.88 -1.69 -1.16
H 0.30 -1.12 3.55
H 1.11 0.17 2.60
H -0.68 0.01 2.56

18
C#Cc1nccc(S(C)(=O)=O)n1 conformer 2, 1.7 kJ/mol
C -0.82 -1.27 3.73
C -0.28 -0.72 2.80
C 0.35 -0.06 1.70
N 1.44 0.66 1.96
C 2.01 1.27 0.91
C 1.52 1.16 -0.38
C 0.39 0.37 -0.52
S -0.31 0.18 -2.15
C -1.70 -0.87 -1.89
O 0.66 -0.52 -2.93
O -0.76 1.47 -2.56
N -0.21 -0.24 0.49
H -1.29 -1.76 4.55
H 2.90 1.86 1.13
H 1.99 1.65 -1.22
H -2.40 -0.38 -1.23
H -1.37 -1.82 -1.49
H -2.13 -0.99 -2.89

### c1ccc(/N=N/[C@@H]2CNC[C@@H]3CCCCC[C@@H]32)cc1

conformer	shape	ΔE (kJ/mol)
1	C3-C4-N5-N6 4°; N5-N6-C7-C8 -120°; N6 on C7 equatorial; C12 on C11 equatorial; C16 on C17 axial	0.0
2	C3-C4-N5-N6 6°; N5-N6-C7-C8 -125°; N6 on C7 axial; C12 on C11 axial; C16 on C17 equatorial	0.9
3	C3-C4-N5-N6 177°; N5-N6-C7-C8 -124°; N6 on C7 axial; C12 on C11 axial; C16 on C17 equatorial	1.0
4	C3-C4-N5-N6 -9°; N5-N6-C7-C8 4°; N6 on C7 equatorial; C12 on C11 equatorial; C16 on C17 axial	3.6

### NC(=O)NC(F)(F)F

conformer	shape	ΔE (kJ/mol)
1	H9-N1-C2-O3 -160°; N1-C2-N4-C5 26°; C2-N4-C5-F6 175°	0.0
2	H9-N1-C2-O3 150°; N1-C2-N4-C5 -171°; C2-N4-C5-F6 176°	8.6

11
NC(=O)NC(F)(F)F conformer 1, 0.0 kJ/mol
N 1.37 -0.75 0.37
C 0.07 -0.87 0.77
O -0.35 -1.78 1.45
N -0.79 0.15 0.35
C -0.61 0.93 -0.79
F -1.67 1.72 -0.95
F -0.46 0.23 -1.92
F 0.48 1.71 -0.70
H 1.73 0.14 0.08
H 2.00 -1.41 0.79
H -1.76 -0.07 0.56

11
NC(=O)NC(F)(F)F conformer 2, 8.6 kJ/mol
N 0.75 1.69 0.78
C 0.45 0.76 -0.19
O 0.84 0.82 -1.33
N -0.34 -0.28 0.30
C -0.59 -1.41 -0.50
F -1.30 -2.28 0.23
F -1.29 -1.11 -1.58
F 0.51 -2.05 -0.91
H 0.07 1.83 1.51
H 1.16 2.53 0.41
H -0.28 -0.49 1.28